Calculated isomers (isolated molecules, 298.15 K, from a machine-learned potential, ±1.1 kJ/mol):

**C8H18FN3O3S**

isomer,relative enthalpy (kJ/mol)
CCC(C)(C)[C@@]1(S(=O)(=O)[C@H](N)NO)N[C@@H]1F,12.0
CCC(C)(C)[C@@]1(S(=O)(=O)[C@H](N)NO)N[C@H]1F,0.0
CCC(C)(C)[C@@]1(S(=O)(=O)[C@@H](N)NO)N[C@@H]1F,5.5
CCC(C)(C)[C@@]1(S(=O)(=O)[C@@H](N)NO)N[C@H]1F,2.3

**C8H15NOS**

isomer,relative enthalpy (kJ/mol)
NCCC(=S)OCC1CCC1,43.0
C=C(C)C/N=C(\CSC)OC,39.2
CN(C)COC(=S)CC1CC1,82.3
CO/C(CSC)=N/CC1CC1,79.0
C[S@@](=O)[C@@H](C#N)CC(C)(C)C,0.0
C/N=C(\CC1CCC1)[S@@](C)=O,131.2

**C10H14N2O2S**

isomer,relative enthalpy (kJ/mol)
CO/C(Cc1ccncc1)=N/C[S@@](C)=O,0.0
CO/C(Cc1ccncc1)=N\C[S@@](C)=O,15.7